Reaction energies (calculated, isolated molecules, 298.15 K, ±0.6 kcal/mol):

reaction	type	ΔH (kcal/mol)	Gibbs energy of reaction (kcal/mol)
NCc1ccc(F)o1 + nitric acid (O[N+](=O)[O-]) -> NCc1oc(F)cc1[N+](=O)[O-] + water (O)	nitration of the aromatic ring with nitric acid	-27.3	-25.7
CC=CS(C)(=O)=O + chlorine (ClCl) -> CS(=O)(=O)C=CCCl + hydrogen chloride (Cl)	chlorination of a saturated carbon	-25.9	-25.3
CC(C)C=[O+][O-] + methane (C) -> ethane (CC) + CCC=[O+][O-]	exchange of groups with methane	3.4	2.3
CC(=O)OC(C)C1CC1 + chlorine (ClCl) -> CC(=O)OC(C)C1CC1Cl + hydrogen chloride (Cl)	chlorination of a saturated carbon	-27.7	-27.3
C#CCC[SiH2]N + methane (C) -> acetylene (C#C) + CCC[SiH2]N	exchange of groups with methane	7.6	7.0
N#CCCCl -> acrylonitrile (C=CC#N) + hydrogen chloride (Cl)	loss of hydrogen chloride	13.6	3.4
N#CN1CCOC(F)C1 + chlorine (ClCl) -> N#CN1CCOC(F)C1Cl + hydrogen chloride (Cl)	chlorination of a saturated carbon	-30.3	-29.8
CC(=O)NCOCC=O + chlorine (ClCl) -> O=CCOCNC(=O)CCl + hydrogen chloride (Cl)	chlorination of a saturated carbon	-26.1	-24.9
COC(=O)C(F)Cl + methane (C) -> CC(F)Cl + methyl formate (COC=O)	exchange of groups with methane	-1.1	-2.8
NNc1nnnn1CO + chlorine (ClCl) -> NNc1nnnn1C(O)Cl + hydrogen chloride (Cl)	chlorination of a saturated carbon	-28.9	-28.1
CC1CCCC(N)C1 + chlorine (ClCl) -> CC1CCC(Cl)C(N)C1 + hydrogen chloride (Cl)	chlorination of a saturated carbon	-32.9	-32.3
C1CCCCCC1 + chlorine (ClCl) -> ClC1CCCCCC1 + hydrogen chloride (Cl)	chlorination of a saturated carbon	-32.5	-32.4